**Isomers, calculated (gas phase, 298.15 K, from a machine-learned potential, ±0.8 kJ/mol)**

C7H12O3

isomer: ΔH relative to the lowest isomer listed (kJ/mol)
O=C(O)[C@@H]1CCC[C@H]1CO: 0.0
O=C(O)[C@@H]1CCC[C@@H]1CO: 1.4

C3H6FNOSi

O=C(C[SiH3])/N=C\F: 2.9
O=C(C[SiH3])/N=C/F: 0.0